Calculated tautomeric equilibria (isolated molecules, 298.15 K, from a machine-learned potential, ±0.018 eV)

tautomer A	tautomer B	ΔH (A to B) (eV)	ΔG (A to B) (eV)
CC(=N)C(C)(C)C	C=C(N)C(C)(C)C	0.194	0.205
O=[N+]([O-])COCS	[O-][N+](O)=COCS	0.580	0.590
O=[N+]([O-])COCO	[O-][N+](O)=COCO	0.504	0.502
CC(=O)C(=O)CN(C)C	C=C(O)C(=O)CN(C)C	0.184	0.246
CC(=O)C(=O)CN(C)C	C=C(O)C(O)=CN(C)C	0.529	0.578
CC(=O)C(=O)CN(C)C	CC(=O)C(O)=CN(C)C	-0.178	-0.160
COC(=O)OC[N+](=O)[O-]	COC(=O)OC=[N+]([O-])O	0.751	0.725